Enthalpies of isomers (computed, isolated molecules, 298.15 K):

C7H8F4O2 (±0.2 kcal/mol):

isomer: ΔH relative to the lowest isomer listed (kcal/mol)
O=C(O)[C@@H]1C[C@H](C(F)F)[C@@H](F)[C@@H]1F: 0.0
O=C(O)[C@@H]1C[C@@H](C(F)F)[C@@H](F)[C@@H]1F: 0.0
O=C(O)[C@@H]1C[C@@H](C(F)F)[C@H](F)[C@H]1F: 0.4
O=C(O)[C@@H]1C[C@@H](C(F)F)[C@H](F)[C@@H]1F: 1.0

C13H24N2SSi (±0.3 kcal/mol):

CS[C@@H]1CC[C@@H]2C[C@@H](C#N)N([Si](C)(C)C)[C@@H]2C1: 0.0
CS[C@@H]1CC[C@@H]2C[C@H](C#N)N([Si](C)(C)C)[C@@H]2C1: 0.3
CS[C@@H]1CC[C@@H]2C[C@@H](C#N)N([Si](C)(C)C)[C@H]2C1: 1.5
CS[C@@H]1CC[C@@H]2C[C@H](C#N)N([Si](C)(C)C)[C@H]2C1: 1.9

C9H12O2S (±0.2 kcal/mol):

C=C/C=C/S[C@@H](C=C)CC(=O)O: 0.0
C=C/C=C\S[C@@H](C=C)CC(=O)O: 0.1

C7H12N2O3 (±0.5 kcal/mol):

CC(=O)CNC(=O)NCC(C)=O: 0.0
C=CCNC(=O)NCOC(C)=O: 6.5
O=C(O)CNC(=O)NCC1CC1: 9.1
C=CCNC(=O)NCC(=O)OC: 13.6
O=CN(CC1CCC1)C[N+](=O)[O-]: 93.4

C9H12N2O (±0.2 kcal/mol):

OCC/C=N/Cc1ccncc1: 0.0
OCC/C=N\Cc1ccncc1: 5.2

C5H9NO4 (±0.5 kcal/mol):

COC(=O)NCOC(C)=O: 0.0
CNC(=O)OCOC(C)=O: 1.6
COC(=O)OCNC(C)=O: 3.4
NCCOC(=O)OCC=O: 28.1
NC(=O)COCOCC=O: 35.9

C7H13NO2S2 (±0.2 kcal/mol):

NS(=O)(=O)[C@@H]1CSC[C@@H]2CC[C@@H]21: 0.0
NS(=O)(=O)[C@@H]1CSC[C@H]2CC[C@H]21: 0.3
NS(=O)(=O)[C@@H]1CSC[C@@H]2CC[C@H]21: 2.8
NS(=O)(=O)[C@@H]1CSC[C@H]2CC[C@@H]21: 6.2

C6H4F4N4O (±0.2 kcal/mol):

O/N=C/c1nnnc(CC(F)(F)F)c1F: 0.0
O/N=C\c1nnnc(CC(F)(F)F)c1F: 1.9